Tautomeric equilibria, computed (isolated molecules, 298.15 K, ±2 kJ/mol)

tautomer A: tautomer B, ΔH (A to B) (kJ/mol), ΔG (A to B) (kJ/mol)
COc1ccc(CNC(O)C=N)cc1: COc1ccc(CNC(=O)CN)cc1, -109, -109
COc1ccc(CNC(O)=CN)cc1: COc1ccc(CNC(=O)CN)cc1, -108, -109
COc1ccc(CN=C(O)CN)cc1: COc1ccc(CNC(=O)CN)cc1, -59, -60
N#CCN=C(O)c1cccc([N+](=O)[O-])c1: N#CCNC(=O)c1cccc([N+](=O)[O-])c1, -51, -53
CN(CBr)C(O)=C[N+](=O)[O-]: CN(CBr)C(=O)C[N+](=O)[O-], -21, -27
CN(CBr)C(=O)C=[N+]([O-])O: CN(CBr)C(=O)C[N+](=O)[O-], -17, -23
CN(CBr)C(O)=C=[N+]([O-])O: CN(CBr)C(=O)C[N+](=O)[O-], -236, -237
OC(=NCF)OCBr: O=C(NCF)OCBr, -79, -80
COC(=O)C(C)CC=C(O)OC: COC(=O)CCC(C)C(=O)OC, -98, -99
COC(O)=CCC(C)=C(O)OC: COC(=O)CCC(C)C(=O)OC, -217, -214
COC(=O)CCC(C)=C(O)OC: COC(=O)CCC(C)C(=O)OC, -93, -92
C=CC(O)C(=O)OC=C(O)O: C=CC(O)C(=O)OCC(=O)O, -105, -107
C=CC(=O)C(O)OC=C(O)O: C=CC(O)C(=O)OCC(=O)O, -142, -145
C=CC(=O)C(O)OCC(=O)O: C=CC(O)C(=O)OCC(=O)O, -54, -55
C=CC(O)=C(O)OC=C(O)O: C=CC(O)C(=O)OCC(=O)O, -187, -188
C=Cc1cccc(C(O)=NCN(C)C)c1: C=Cc1cccc(C(=O)NCN(C)C)c1, -35, -37